Torsional profiles, calculated (isolated molecules, the rest relaxed at each angle, atoms numbered as in the SMILES, hydrogens last, machine-learned potential, ±0.4 kJ/mol)

**NC[C@@H]1C=CC1**

N1-C2-C3-C4 angle (degrees)  energy (kJ/mol)
-150                         13
-120                         16
-90                          3
-60                          1
-30                          14
0                            16
30                           7
60                           8
90                           19
120                          21
150                          5
180                          1

**N#Cc1ccc(/C=C/C=C=O)cc1**

C5-C6-C7-C8 angle (degrees)  energy (kJ/mol)
-150                         1
-120                         10
-90                          18
-60                          10
-30                          1
0                            0
30                           1
60                           10
90                           18
120                          10
150                          1
180                          0

**N#CCc1cc[nH]c(=O)c1**

C2-C3-C4-C5 angle (degrees)  energy (kJ/mol)
-150                         4
-120                         7
-90                          5
-60                          1
-30                          1
0                            2
30                           1
60                           1
90                           5
120                          7
150                          4
180                          0

**CSC[SiH3]**

C1-S2-C3-Si4 angle (degrees)  energy (kJ/mol)
-150                          3
-120                          7
-90                           2
-60                           3
-30                           8
0                             12
30                            8
60                            3
90                            2
120                           7
150                           3
180                           0

**CS(=O)(=O)CC(=O)F**

S2-C5-C6-O7 angle (degrees)  energy (kJ/mol)
-150                         7
-120                         3
-90                          1
-60                          1
-30                          2
0                            3
30                           2
60                           1
90                           1
120                          3
150                          7
180                          12